Geometry and vibrations of CC(C)(C)[C@@H]1CCO[C@@H]1CCC[C@@]12CCCNCC[C@@H]1SCS2, C19H35NOS2 (calculated, isolated molecules, Å, at the energy minimum):

Frequencies (harmonic, cm-1): 19, 25, 33, 59, 70, 83, 93, 109, 123, 132, 149, 175, 182, 207, 211, 221, 239, 252, 269, 278, 291, 302, 314, 318, 328, 349, 353, 359, 383, 396, 403, 420, 440, 468, 478, 496, 503, 547, 592, 637, 649, 711, 714, 721, 737, 751, 772, 782, 803, 821, 853, 858, 878, 882, 893, 902, 910, 936, 947, 951, 958, 961, 975, 1000, 1013, 1016, 1030, 1033, 1041, 1049, 1061, 1072, 1081, 1099, 1101, 1110, 1128, 1141, 1145, 1148, 1179, 1185, 1202, 1205, 1217, 1222, 1234, 1241, 1243, 1258, 1266, 1267, 1280, 1292, 1294, 1308, 1316, 1319, 1330, 1339, 1349, 1355, 1360, 1379, 1384, 1387, 1389, 1399, 1399, 1401, 1405, 1406, 1415, 1423, 1433, 1471, 1479, 1482, 1485, 1486, 1491, 1494, 1495, 1498, 1506, 1506, 1507, 1509, 1514, 1516, 1524, 1526, 1540, 2957, 2968, 2999, 3016, 3024, 3025, 3026, 3027, 3028, 3031, 3039, 3042, 3054, 3058, 3064, 3064, 3065, 3071, 3073, 3074, 3074, 3078, 3084, 3084, 3097, 3100, 3104, 3107, 3110, 3111, 3121, 3122, 3139, 3142, 3567
Zero-point energy: 14.245 eV
Entropy at 298.15 K (vibrations below 60 cm^-1 counted as 60): 684.1 J/(mol K)
Rotational constants (GHz): 0.430, 0.112, 0.102

58
C19H35NOS2
C -2.5301 3.7087 -1.0472
C -1.2494 4.0250 -1.8221
C -1.6544 4.7486 -3.1101
C -0.3743 4.9722 -0.9999
C -0.4210 2.7888 -2.2200
C -1.1579 1.6374 -2.9071
C -0.0993 0.5355 -2.9126
O 0.8729 0.8910 -1.9205
C 0.4064 2.0212 -1.1762
C -0.3066 1.5885 0.1022
C 0.5194 0.6058 0.9400
C 0.2534 -0.8424 0.5498
C 1.2292 -1.8921 1.0993
C 1.3567 -1.7979 2.6300
C 0.1106 -2.0725 3.4738
C -0.1629 -3.5346 3.8209
N -0.6914 -4.3212 2.7098
C 0.2570 -5.2176 2.0616
C 1.3662 -4.4754 1.3177
C 0.8253 -3.2737 0.5362
S 1.2842 -3.3216 -1.2357
C 2.5424 -2.0043 -1.2186
S 2.9324 -1.6179 0.4880
H -3.0598 4.6394 -0.8380
H -3.2011 3.0752 -1.6272
H -2.3358 3.2190 -0.0966
H -2.2886 4.1198 -3.7355
H -0.7757 5.0325 -3.6911
H -2.2119 5.6560 -2.8744
H 0.5439 5.2145 -1.5381
H -0.0973 4.5379 -0.0395
H -0.9052 5.9049 -0.8038
H 0.3284 3.1535 -2.9326
H -2.0289 1.3333 -2.3273
H -1.4911 1.8852 -3.9127
H -0.5134 -0.4484 -2.6816
H 0.4176 0.4744 -3.8708
H 1.3026 2.5774 -0.8943
H -0.5065 2.4857 0.6897
H -1.2780 1.1435 -0.1317
H 1.5830 0.8263 0.8194
H 0.2814 0.7518 1.9956
H -0.7512 -1.1247 0.8828
H 0.2466 -0.9214 -0.5354
H 2.1674 -2.4440 2.9727
H 1.6932 -0.7808 2.8377
H 0.2418 -1.5416 4.4204
H -0.7814 -1.6550 3.0032
H -0.9011 -3.5481 4.6245
H 0.7512 -3.9888 4.2277
H -1.4821 -4.8615 3.0248
H 0.7191 -5.9198 2.7699
H -0.3128 -5.8087 1.3421
H 1.8460 -5.1781 0.6388
H 2.1457 -4.1519 2.0068
H -0.2649 -3.3224 0.5462
H 2.1625 -1.1226 -1.7292
H 3.4472 -2.3638 -1.7021